A relaxed molecule: calculated positions (Å); atoms in the order of the SMILES, hydrogens last

atom x y z
C1 2.108 2.289 3.545
C2 1.304 2.164 2.482
C3 1.018 3.342 1.593
C4 0.684 0.865 2.127
C5 0.394 -0.090 3.107
C6 -0.181 -1.303 2.759
C7 -0.480 -1.587 1.431
C8 -0.216 -0.647 0.434
C9 -0.534 -0.933 -0.980
C10 -1.690 -1.631 -1.334
C11 -1.991 -1.907 -2.660
C12 -1.135 -1.493 -3.681
N13 -1.463 -1.719 -5.021
C14 0.022 -0.792 -3.339
C15 0.313 -0.519 -2.011
C16 0.357 0.573 0.802
H17 2.542 3.246 3.799
H18 2.366 1.445 4.168
H19 -0.054 3.462 1.436
H20 1.476 3.216 0.612
H21 1.415 4.255 2.031
H22 0.596 0.132 4.146
H23 -0.400 -2.032 3.526
H24 -0.909 -2.544 1.167
H25 -2.378 -1.947 -0.561
H26 -2.901 -2.438 -2.908
H27 -0.671 -1.738 -5.641
H28 -2.058 -2.517 -5.170
H29 0.700 -0.466 -4.118
H30 1.230 0.003 -1.770
H31 0.538 1.311 0.031

Bonds of each atom but hydrogen, with their lengths:
C1: C2 1.339, H17 1.081, H18 1.080
C2: C1 1.339, C3 1.503, C4 1.483
C3: C2 1.503, H19 1.090, H20 1.090, H21 1.088
C4: C2 1.483, C5 1.399, C16 1.396
C5: C4 1.399, C6 1.387, H22 1.081
C6: C5 1.387, C7 1.391, H23 1.081
C7: C6 1.391, C8 1.395, H24 1.081
C8: C7 1.395, C9 1.477, C16 1.397
C9: C8 1.477, C10 1.396, C15 1.397
C10: C9 1.396, C11 1.387, H25 1.082
C11: C10 1.387, C12 1.395, H26 1.082
C12: C11 1.395, N13 1.398, C14 1.395
N13: C12 1.398, H27 1.006, H28 1.006
C14: C12 1.395, C15 1.387, H29 1.083
C15: C9 1.397, C14 1.387, H30 1.082
C16: C4 1.396, C8 1.397, H31 1.083

Double bond: C1=C2
Aromatic bonds: C4:C5, C4:C16, C5:C6, C6:C7, C7:C8, C8:C16, C9:C10, C9:C15, C10:C11, C11:C12, C12:C14, C14:C15

SMILES: C=C(C)c1cccc(-c2ccc(N)cc2)c1